Reaction energies (calculated, isolated molecules, 298.15 K, ±0.9 kcal/mol):

reaction,type,reaction enthalpy (kcal/mol)
NCCNC(=O)c1cccc(C(=O)O)c1 + C ⇌ Cc1cccc(C(=O)NCCN)c1 + O=CO,exchange of groups with methane,10.0
NCCNC(=O)c1cccc(C2CC2)c1 + O[N+](=O)[O-] ⇌ NCCNC(=O)c1ccc([N+](=O)[O-])c(C2CC2)c1 + O,nitration of the aromatic ring with nitric acid,-27.9